A relaxed molecule: computed positions (pm); atoms in no particular order

Positions:
O1 37.7 -169.3 -170.7
H2 222.8 -77.5 -149.3
H3 -196.1 116.3 294.3
H4 -83.3 -88.7 20.2
C5 -62.1 96.9 142.0
C6 -27.4 3.1 31.9
N7 -165.3 55.6 220.6
H8 -217.0 -27.6 200.2
O9 -3.5 201.8 161.9
C10 72.4 33.0 -50.8
H11 110.2 5.3 -256.7
H12 68.5 -222.3 -244.4
C13 117.2 -52.4 -163.9
H14 125.8 126.0 -35.1

Bonds of each atom but hydrogen, with their lengths:
O1: H12 95.9, C13 141.5
C5: C6 148.7, N7 136.1, O9 121.8
C6: H4 108.1, C5 148.7, C10 133.0
N7: H3 100.3, C5 136.1, H8 100.1
O9: C5 121.8
C10: C6 133.0, C13 148.6, H14 108.4
C13: O1 141.5, H2 109.5, C10 148.6, H11 109.5

Double bonds: C5=O9, C6=C10

C6=C10 E: C5 and C13 on opposite sides

SMILES: NC(=O)/C=C/CO

Atoms in the order of the SMILES: N7, C5, O9, C6, C10, C13, O1